## Conformers (computed, gas phase, atoms numbered as in the SMILES, hydrogens last, from a machine-learned potential, ±0.004 eV)

### O=[N+]([O-])[C@]12CCC[C@H](CCCc3cnno3)[C@@H]1CNC2

| conformer | shape | relative energy (eV) |
| --- | --- | --- |
| 1 | O1-N2-C4-C5 -12°; C7-C8-C9-C10 74°; C8-C9-C10-C11 62°; C9-C10-C11-C12 52°; C10-C11-C12-C13 87°; N2 on C4 axial; C20 on C4 equatorial; C9 on C8 axial; C18 on C17 equatorial | 0.000 |
| 2 | O1-N2-C4-C5 170°; C7-C8-C9-C10 75°; C8-C9-C10-C11 -178°; C9-C10-C11-C12 -179°; C10-C11-C12-C13 4°; N2 on C4 axial; C20 on C4 equatorial; C9 on C8 axial; C18 on C17 equatorial | 0.001 |
| 3 | O1-N2-C4-C5 -13°; C7-C8-C9-C10 71°; C8-C9-C10-C11 176°; C9-C10-C11-C12 -71°; C10-C11-C12-C13 -14°; N2 on C4 axial; C20 on C4 equatorial; C9 on C8 axial; C18 on C17 equatorial | 0.023 |
| 4 | O1-N2-C4-C5 -14°; C7-C8-C9-C10 173°; C8-C9-C10-C11 -53°; C9-C10-C11-C12 -58°; C10-C11-C12-C13 -88°; N2 on C4 axial; C20 on C4 equatorial; C9 on C8 axial; C18 on C17 equatorial | 0.043 |
| 5 | O1-N2-C4-C5 167°; C7-C8-C9-C10 170°; C8-C9-C10-C11 -167°; C9-C10-C11-C12 179°; C10-C11-C12-C13 -113°; N2 on C4 axial; C20 on C4 equatorial; C9 on C8 axial; C18 on C17 equatorial | 0.047 |

### O=[N+]([O-])[C@]12CCC[C@@H](CCCc3cnno3)[C@@H]1CNC2

| conformer | shape | relative energy (eV) |
| --- | --- | --- |
| 1 | O1-N2-C4-C5 -40°; C7-C8-C9-C10 -63°; C8-C9-C10-C11 -176°; C9-C10-C11-C12 -61°; C10-C11-C12-C13 121°; N2 on C4 axial; C20 on C4 equatorial; C9 on C8 equatorial; C18 on C17 equatorial | 0.000 |
| 2 | O1-N2-C4-C5 -40°; C7-C8-C9-C10 -61°; C8-C9-C10-C11 -172°; C9-C10-C11-C12 -177°; C10-C11-C12-C13 -112°; N2 on C4 axial; C20 on C4 equatorial; C9 on C8 equatorial; C18 on C17 equatorial | 0.021 |
| 3 | O1-N2-C4-C5 -37°; C7-C8-C9-C10 64°; C8-C9-C10-C11 177°; C9-C10-C11-C12 -61°; C10-C11-C12-C13 126°; N2 on C4 axial; C20 on C4 equatorial; C9 on C8 equatorial; C18 on C17 equatorial | 0.031 |
| 4 | O1-N2-C4-C5 145°; C7-C8-C9-C10 -171°; C8-C9-C10-C11 56°; C9-C10-C11-C12 178°; C10-C11-C12-C13 120°; N2 on C4 axial; C20 on C4 equatorial; C9 on C8 equatorial; C18 on C17 equatorial | 0.039 |

### O=[N+]([O-])[C@]12CCC[C@H]1[C@H](NS(=O)(=O)C1NCCN1)CCS2

| conformer | shape | relative energy (eV) |
| --- | --- | --- |
| 1 | O1-N2-C4-C5 169°; C8-C9-N10-S11 93°; C9-N10-S11-O12 -20°; N10-S11-C14-N15 -65°; N2 on C4 axial; C5 on C4 equatorial; C7 on C8 axial; N10 on C9 axial; hydrogen bond N10-H···O1 1.96 Å | 0.000 |
| 2 | O1-N2-C4-C5 -162°; C8-C9-N10-S11 108°; C9-N10-S11-O12 32°; N10-S11-C14-N15 -50°; N2 on C4 axial; C5 on C4 equatorial; C7 on C8 axial; N10 on C9 axial; hydrogen bond N10-H···O1 2.07 Å | 0.021 |
| 3 | O1-N2-C4-C5 169°; C8-C9-N10-S11 108°; C9-N10-S11-O12 40°; N10-S11-C14-N15 -53°; N2 on C4 axial; C5 on C4 equatorial; C7 on C8 axial; N10 on C9 axial; hydrogen bond N10-H···O1 1.95 Å | 0.033 |
| 4 | O1-N2-C4-C5 -18°; C8-C9-N10-S11 97°; C9-N10-S11-O12 41°; N10-S11-C14-N15 -160°; N2 on C4 axial; C5 on C4 equatorial; C7 on C8 axial; N10 on C9 axial; hydrogen bond N10-H···O3 1.96 Å; hydrogen bond N18-H···O12 2.21 Å | 0.073 |
| 5 | O1-N2-C4-C5 -101°; C8-C9-N10-S11 136°; C9-N10-S11-O12 28°; N10-S11-C14-N15 -52°; N2 on C4 axial; C5 on C4 equatorial; C7 on C8 axial; N10 on C9 axial; hydrogen bond N10-H···O3 2.21 Å | 0.090 |

### O=[N+]([O-])[C@]12CCC[C@H]1[C@@H](NS(=O)(=O)C1NCCN1)CCS2

| conformer | shape | relative energy (eV) |
| --- | --- | --- |
| 1 | O1-N2-C4-C5 162°; C8-C9-N10-S11 -147°; C9-N10-S11-O12 -155°; N10-S11-C14-N15 67°; N2 on C4 axial; C5 on C4 equatorial; C7 on C8 axial; N10 on C9 equatorial | 0.000 |
| 2 | O1-N2-C4-C5 -147°; C8-C9-N10-S11 -137°; C9-N10-S11-O12 -25°; N10-S11-C14-N15 -178°; N2 on C4 axial; C5 on C4 equatorial; C7 on C8 axial; N10 on C9 equatorial | 0.004 |
| 3 | O1-N2-C4-C5 154°; C8-C9-N10-S11 -127°; C9-N10-S11-O12 -47°; N10-S11-C14-N15 179°; N2 on C4 axial; C5 on C4 equatorial; C7 on C8 axial; N10 on C9 equatorial | 0.054 |
| 4 | O1-N2-C4-C5 124°; C8-C9-N10-S11 -139°; C9-N10-S11-O12 -57°; N10-S11-C14-N15 156°; N2 on C4 axial; C5 on C4 equatorial; C7 on C8 axial; N10 on C9 equatorial | 0.081 |
| 5 | O1-N2-C4-C5 -49°; C8-C9-N10-S11 -136°; C9-N10-S11-O12 -52°; N10-S11-C14-N15 168°; N2 on C4 axial; C5 on C4 equatorial; C7 on C8 axial; N10 on C9 equatorial | 0.085 |

### O=[N+]([O-])[C@]12CCC[C@@H]1[C@H](NS(=O)(=O)C1NCCN1)CCS2

| conformer | shape | relative energy (eV) |
| --- | --- | --- |
| 1 | O1-N2-C4-C5 23°; C8-C9-N10-S11 150°; C9-N10-S11-O12 7°; N10-S11-C14-N15 -70°; N2 on C4 axial; C5 on C4 equatorial; C7 on C8 equatorial; N10 on C9 axial; hydrogen bond N10-H···O3 2.06 Å | 0.000 |
| 2 | O1-N2-C4-C5 -124°; C8-C9-N10-S11 167°; C9-N10-S11-O12 -49°; N10-S11-C14-N15 -83°; N2 on C4 axial; C5 on C4 equatorial; C7 on C8 equatorial; N10 on C9 axial; hydrogen bond N10-H···N18 2.16 Å | 0.054 |
| 3 | O1-N2-C4-C5 127°; C8-C9-N10-S11 95°; C9-N10-S11-O12 -20°; N10-S11-C14-N15 178°; hydrogen bond N10-H···O1 2.09 Å | 0.068 |
| 4 | O1-N2-C4-C5 18°; C8-C9-N10-S11 148°; C9-N10-S11-O12 17°; N10-S11-C14-N15 177°; N2 on C4 axial; C5 on C4 equatorial; C7 on C8 equatorial; N10 on C9 axial; hydrogen bond N10-H···O3 2.05 Å | 0.122 |
| 5 | O1-N2-C4-C5 -14°; C8-C9-N10-S11 99°; C9-N10-S11-O12 -151°; N10-S11-C14-N15 -58°; N2 on C4 axial; C5 on C4 equatorial; C7 on C8 equatorial; N10 on C9 axial; hydrogen bond N10-H···O3 1.92 Å | 0.132 |

### O=[N+]([O-])[C@]12CCC[C@H]1c1ccc(/C=N/O)cc1CN2

| conformer | shape | relative energy (eV) |
| --- | --- | --- |
| 1 | O1-N2-C4-C5 78°; C11-C12-C13-N14 -2°; C13-N14-O15-H30 179° | 0.000 |
| 2 | O1-N2-C4-C5 81°; C11-C12-C13-N14 -1°; C13-N14-O15-H30 179° | 0.015 |
| 3 | O1-N2-C4-C5 -98°; C11-C12-C13-N14 179°; C13-N14-O15-H30 -180° | 0.015 |
| 4 | O1-N2-C4-C5 -148°; C11-C12-C13-N14 -180°; C13-N14-O15-H30 -180°; hydrogen bond N19-H···O1 2.07 Å | 0.152 |